# Computed isomers (gas phase, 298.15 K)

## C13H26O (±3 kJ/mol)

isomer	relative enthalpy (kJ/mol)
CC[C@@H]1CC[C@@H](C(C)(C)C)C[C@@H]1OC	0
CO[C@@H]1CCCCC[C@@]1(C)C(C)(C)C	52

## C9H13F3O2 (±1 kJ/mol)

isomer	relative enthalpy (kJ/mol)
CC(=O)O[C@@H]1CCC[C@@H](C(F)(F)F)C1	0
CC(=O)O[C@@H]1CCC[C@H](C(F)(F)F)C1	0

## C7H15BrO2 (±0.8 kJ/mol)

isomer	relative enthalpy (kJ/mol)
CC(C)(C)C[C@@H](O)[C@@H](O)Br	0
CC(C)(C)C[C@@H](O)[C@H](O)Br	0